Calculated bond lengths and angles of COC(=O)BCCC(C)=O (isolated molecules, atoms numbered as in the SMILES, hydrogens last)

| bond | length (Å) |
| --- | --- |
| C1-O2 | 1.436 |
| O2-C3 | 1.344 |
| C3=O4 | 1.212 |
| C3-B5 | 1.578 |
| B5-C6 | 1.549 |
| C6-C7 | 1.519 |
| C7-C8 | 1.516 |
| C8-C9 | 1.507 |
| C8=O10 | 1.211 |

| angle | value (degrees) |
| --- | --- |
| C1-O2-C3 | 114.9 |
| O2-C3-O4 | 123.4 |
| O2-C3-B5 | 115.5 |
| O4-C3-B5 | 121.1 |
| C3-B5-C6 | 119.9 |
| B5-C6-C7 | 116.7 |
| C6-C7-C8 | 113.7 |
| C7-C8-C9 | 116.2 |
| C7-C8-O10 | 121.8 |
| C9-C8-O10 | 121.9 |